Bonds broken and formed, computed (gas phase, 298.15 K, bond dissociation enthalpies in kJ/mol, machine-learned potential, ±2 kJ/mol)

FC(F)(F)COCBr + C → CCBr + OCC(F)(F)F: ΔH -26.3 kJ/mol
  broken: C-O in FC(F)(F)COCBr 362.9, C-H in C 438.0
  formed: C-C in CCBr 377.6, O-H in OCC(F)(F)F 449.6

CC(O)C(O)OC(F)(F)F + C → CC + OCC(O)OC(F)(F)F: ΔH 30.4 kJ/mol
  broken: C-C in CC(O)C(O)OC(F)(F)F 374.7, C-H in C 438.0
  formed: C-C in CC 376.5, C-H in OCC(O)OC(F)(F)F 405.8

O=C(O)CC(CO)CO + N → NCC(CO)CO + O=CO: ΔH 69.1 kJ/mol
  broken: C-C in O=C(O)CC(CO)CO 396.8, N-H in N 448.6
  formed: C-N in NCC(CO)CO 364.7, C-H in O=CO 411.6

CC(C)CSCC1CC1 + Br → BrCSCC1CC1 + CCC: ΔH 24.5 kJ/mol
  broken: C-C in CC(C)CSCC1CC1 338.9, Br-H in Br 364.7
  formed: C-Br in BrCSCC1CC1 267.3, C-H in CCC 411.8